Conformers (computed, gas phase, atoms numbered as in the SMILES, hydrogens last, from a machine-learned potential, ±0.1 kcal/mol)

**COCC(=O)c1cccc(C#N)c1**

{"conformer": "1", "shape": "C1-O2-C3-C4 -67°; O2-C3-C4-O5 133°; C3-C4-C6-C7 174°", "energy_above_the_lowest_kcal_per_mol": 0.00}
{"conformer": "2", "shape": "C1-O2-C3-C4 67°; O2-C3-C4-O5 -134°; C3-C4-C6-C7 8°", "energy_above_the_lowest_kcal_per_mol": 0.15}
{"conformer": "3", "shape": "C1-O2-C3-C4 178°; O2-C3-C4-O5 -133°; C3-C4-C6-C7 -172°", "energy_above_the_lowest_kcal_per_mol": 0.54}
{"conformer": "4", "shape": "C1-O2-C3-C4 -174°; O2-C3-C4-O5 135°; C3-C4-C6-C7 -12°", "energy_above_the_lowest_kcal_per_mol": 1.01}
{"conformer": "5", "shape": "C1-O2-C3-C4 -76°; O2-C3-C4-O5 3°; C3-C4-C6-C7 0°", "energy_above_the_lowest_kcal_per_mol": 1.03}

**COCC(=O)c1cccc(C(=O)O)c1**

{"conformer": "1", "shape": "C1-O2-C3-C4 -66°; O2-C3-C4-O5 133°; C3-C4-C6-C7 173°; C9-C10-C11-O12 -1°; C10-C11-O13-H23 -180°", "energy_above_the_lowest_kcal_per_mol": 0.00}
{"conformer": "2", "shape": "C1-O2-C3-C4 -66°; O2-C3-C4-O5 134°; C3-C4-C6-C7 -10°; C9-C10-C11-O12 0°; C10-C11-O13-H23 180°", "energy_above_the_lowest_kcal_per_mol": 0.12}
{"conformer": "3", "shape": "C1-O2-C3-C4 -67°; O2-C3-C4-O5 133°; C3-C4-C6-C7 171°; C9-C10-C11-O12 179°; C10-C11-O13-H23 180°", "energy_above_the_lowest_kcal_per_mol": 0.16}
{"conformer": "4", "shape": "C1-O2-C3-C4 -76°; O2-C3-C4-O5 3°; C3-C4-C6-C7 179°; C9-C10-C11-O12 1°; C10-C11-O13-H23 -180°", "energy_above_the_lowest_kcal_per_mol": 0.42}
{"conformer": "5", "shape": "C1-O2-C3-C4 -179°; O2-C3-C4-O5 130°; C3-C4-C6-C7 171°; C9-C10-C11-O12 0°; C10-C11-O13-H23 180°", "energy_above_the_lowest_kcal_per_mol": 0.66}

**COCC(=O)c1cccc(C(C)=O)c1**

{"conformer": "1", "shape": "C1-O2-C3-C4 67°; O2-C3-C4-O5 -133°; C3-C4-C6-C7 7°; C9-C10-C11-C12 -179°", "energy_above_the_lowest_kcal_per_mol": 0.00}
{"conformer": "2", "shape": "C1-O2-C3-C4 -66°; O2-C3-C4-O5 134°; C3-C4-C6-C7 174°; C9-C10-C11-C12 -178°", "energy_above_the_lowest_kcal_per_mol": 0.04}
{"conformer": "3", "shape": "C1-O2-C3-C4 -76°; O2-C3-C4-O5 3°; C3-C4-C6-C7 177°; C9-C10-C11-C12 -1°", "energy_above_the_lowest_kcal_per_mol": 0.59}
{"conformer": "4", "shape": "C1-O2-C3-C4 -76°; O2-C3-C4-O5 3°; C3-C4-C6-C7 -1°; C9-C10-C11-C12 179°", "energy_above_the_lowest_kcal_per_mol": 0.60}
{"conformer": "5", "shape": "C1-O2-C3-C4 175°; O2-C3-C4-O5 -132°; C3-C4-C6-C7 11°; C9-C10-C11-C12 -180°", "energy_above_the_lowest_kcal_per_mol": 0.87}

**COCC(=O)c1cccc(C(F)(F)F)c1**

{"conformer": "1", "shape": "C1-O2-C3-C4 -67°; O2-C3-C4-O5 134°; C3-C4-C6-C7 174°; C9-C10-C11-F12 29°", "energy_above_the_lowest_kcal_per_mol": 0.00}
{"conformer": "2", "shape": "C1-O2-C3-C4 67°; O2-C3-C4-O5 -133°; C3-C4-C6-C7 7°; C9-C10-C11-F12 -21°", "energy_above_the_lowest_kcal_per_mol": 0.19}
{"conformer": "3", "shape": "C1-O2-C3-C4 -177°; O2-C3-C4-O5 133°; C3-C4-C6-C7 171°; C9-C10-C11-F12 150°", "energy_above_the_lowest_kcal_per_mol": 0.65}
{"conformer": "4", "shape": "C1-O2-C3-C4 76°; O2-C3-C4-O5 -3°; C3-C4-C6-C7 -179°; C9-C10-C11-F12 -27°", "energy_above_the_lowest_kcal_per_mol": 0.66}
{"conformer": "5", "shape": "C1-O2-C3-C4 -75°; O2-C3-C4-O5 3°; C3-C4-C6-C7 1°; C9-C10-C11-F12 -21°", "energy_above_the_lowest_kcal_per_mol": 0.95}

**COCC(=O)c1cccc(C=O)c1**

{"conformer": "1", "shape": "C1-O2-C3-C4 -67°; O2-C3-C4-O5 134°; C3-C4-C6-C7 -7°; C9-C10-C11-O12 0°", "energy_above_the_lowest_kcal_per_mol": 0.00}
{"conformer": "2", "shape": "C1-O2-C3-C4 67°; O2-C3-C4-O5 -134°; C3-C4-C6-C7 -173°; C9-C10-C11-O12 -1°", "energy_above_the_lowest_kcal_per_mol": 0.02}
{"conformer": "3", "shape": "C1-O2-C3-C4 -77°; O2-C3-C4-O5 3°; C3-C4-C6-C7 177°; C9-C10-C11-O12 180°", "energy_above_the_lowest_kcal_per_mol": 0.51}
{"conformer": "4", "shape": "C1-O2-C3-C4 76°; O2-C3-C4-O5 -3°; C3-C4-C6-C7 1°; C9-C10-C11-O12 1°", "energy_above_the_lowest_kcal_per_mol": 0.70}
{"conformer": "5", "shape": "C1-O2-C3-C4 -179°; O2-C3-C4-O5 133°; C3-C4-C6-C7 168°; C9-C10-C11-O12 178°", "energy_above_the_lowest_kcal_per_mol": 0.73}

**COCC(=O)c1cccc(CO)c1**

{"conformer": "1", "shape": "C1-O2-C3-C4 -66°; O2-C3-C4-O5 133°; C3-C4-C6-C7 -11°; C9-C10-C11-O12 -50°; C10-C11-O12-H24 -59°", "energy_above_the_lowest_kcal_per_mol": 0.00}
{"conformer": "2", "shape": "C1-O2-C3-C4 -66°; O2-C3-C4-O5 129°; C3-C4-C6-C7 -4°; C9-C10-C11-O12 47°; C10-C11-O12-H24 60°", "energy_above_the_lowest_kcal_per_mol": 0.07}
{"conformer": "3", "shape": "C1-O2-C3-C4 76°; O2-C3-C4-O5 -3°; C3-C4-C6-C7 -1°; C9-C10-C11-O12 -47°; C10-C11-O12-H24 -60°", "energy_above_the_lowest_kcal_per_mol": 0.47}
{"conformer": "4", "shape": "C1-O2-C3-C4 -76°; O2-C3-C4-O5 2°; C3-C4-C6-C7 178°; C9-C10-C11-O12 120°; C10-C11-O12-H24 -57°", "energy_above_the_lowest_kcal_per_mol": 0.64}
{"conformer": "5", "shape": "C1-O2-C3-C4 65°; O2-C3-C4-O5 -134°; C3-C4-C6-C7 9°; C9-C10-C11-O12 -17°; C10-C11-O12-H24 175°", "energy_above_the_lowest_kcal_per_mol": 0.73}